**Bond lengths and angles, calculated (gas phase, atoms numbered as in the SMILES, hydrogens last)**

CC(C)(C)O/N=C(\Oc1ccnnc1)c1cnccn1:

bond,length (Å)
C1-C2,1.516
C2-C3,1.517
C2-C4,1.518
C2-O5,1.458
O5-N6,1.373
N6=C7,1.280
C7-O8,1.363
O8-C9,1.363
C9:C10,1.374
C10:C11,1.391
C11:N12,1.331
N12:N13,1.333
N13:C14,1.328
C7-C15,1.474
C15:C16,1.399
C16:N17,1.329
N17:C18,1.336
C18:C19,1.389
C19:N20,1.333
C14:C9,1.395
N20:C15,1.333

angle,value (degrees)
C1-C2-C3,111.7
C1-C2-C4,111.3
C1-C2-O5,102.4
C3-C2-C4,112.1
C3-C2-O5,109.6
C4-C2-O5,109.3
C2-O5-N6,111.0
O5-N6-C7,112.0
N6-C7-O8,125.0
N6-C7-C15,119.2
O8-C7-C15,115.7
C7-O8-C9,119.1
O8-C9-C10,118.2
O8-C9-C14,124.1

CSCC(=N)Cl:

bond,length (Å)
C1-S2,1.800
S2-C3,1.806
C3-C4,1.495
C4=N5,1.258
C4-Cl6,1.761

angle,value (degrees)
C1-S2-C3,99.0
S2-C3-C4,111.8
C3-C4-N5,122.6
C3-C4-Cl6,114.0
N5-C4-Cl6,123.3